Computed electron affinities of radicals (gas phase, 298.15 K, ±2 kJ/mol)

radical: anion, electron affinity (kJ/mol)
CSC1[CH]C(=O)NCC1: CSC1[CH-]C(=O)NCC1, 173.2
CSC1CC[N]C(=O)C1: CSC1CC[N-]C(=O)C1, 253.9